**Calculated geometry (isolated molecules, Å, at the energy minimum)**

**C=CO[C@H](C#N)/C=C\C1CCC1, C10H13NO**

25
C10H13NO
C 1.285 -0.123 3.825
C 1.538 -1.335 3.337
O 1.173 -1.844 2.126
C 0.497 -0.968 1.250
C -0.879 -0.690 1.721
N -1.965 -0.447 2.036
C 0.473 -1.626 -0.105
C 0.154 -0.992 -1.234
C -0.260 0.429 -1.356
C -1.704 0.724 -1.847
C -1.141 1.928 -2.631
C 0.246 1.256 -2.564
H 0.706 0.628 3.311
H 1.660 0.116 4.806
H 2.093 -2.078 3.890
H 1.027 -0.011 1.209
H 0.719 -2.678 -0.094
H 0.157 -1.567 -2.154
H -0.082 0.982 -0.433
H -2.462 0.895 -1.086
H -2.042 -0.062 -2.522
H -1.559 2.137 -3.612
H -1.168 2.837 -2.031
H 0.409 0.606 -3.424
H 1.124 1.881 -2.418

Rotational constants (GHz): 1.852, 0.465, 0.438

**COC(=O)c1cc(NC(C)=O)nc(NC(C)=O)n1, C10H12N4O4**

30
C10H12N4O4
C 2.380 -2.431 3.039
O 1.878 -1.785 1.862
C 0.777 -1.066 2.069
O 0.228 -0.946 3.134
C 0.277 -0.403 0.814
C -0.847 0.394 0.910
C -1.259 0.976 -0.294
N -2.358 1.806 -0.423
C -3.236 2.232 0.559
C -4.312 3.147 0.035
O -3.143 1.903 1.719
N -0.617 0.773 -1.440
C 0.459 -0.022 -1.391
N 1.076 -0.187 -2.613
C 2.202 -0.904 -3.010
C 2.978 -1.690 -1.998
O 2.509 -0.858 -4.183
N 0.949 -0.628 -0.319
H 2.613 -1.694 3.803
H 3.273 -2.955 2.721
H 1.641 -3.127 3.428
H -1.361 0.550 1.840
H -2.505 2.130 -1.365
H -3.871 4.071 -0.337
H -4.854 2.676 -0.784
H -4.997 3.374 0.844
H 0.632 0.305 -3.373
H 3.805 -2.157 -2.522
H 2.347 -2.438 -1.524
H 3.337 -1.045 -1.200

Rotational constants (GHz): 0.468, 0.284, 0.177

**NCOCc1ccncc1, C7H10N2O**

20
C7H10N2O
N 3.051 1.413 1.735
C 1.778 1.748 1.198
O 1.123 0.607 0.649
C -0.142 0.937 0.134
C -0.807 -0.281 -0.437
C -0.200 -1.529 -0.430
C -0.884 -2.608 -0.980
N -2.100 -2.527 -1.523
C -2.673 -1.319 -1.523
C -2.077 -0.182 -1.000
H 3.652 1.032 1.019
H 2.959 0.721 2.466
H 1.903 2.498 0.412
H 1.151 2.170 1.989
H -0.777 1.360 0.924
H -0.049 1.701 -0.649
H 0.782 -1.656 -0.004
H -0.429 -3.590 -0.985
H -3.661 -1.262 -1.963
H -2.599 0.766 -1.033

Rotational constants (GHz): 4.328, 0.607, 0.537

**CN(C)c1cccc(S(=O)(=O)NCC2CC2)c1, C12H18N2O2S**

35
C12H18N2O2S
C -3.552 0.349 2.789
N -2.230 0.718 2.324
C -1.627 1.867 2.969
C -1.936 0.505 0.987
C -2.698 -0.385 0.204
C -2.384 -0.617 -1.126
C -1.312 0.023 -1.738
C -0.569 0.909 -0.968
S 0.831 1.716 -1.682
O 0.658 1.700 -3.097
O 1.060 2.924 -0.958
N 2.112 0.753 -1.356
C 2.125 -0.609 -1.894
C 3.416 -1.274 -1.524
C 3.545 -1.862 -0.145
C 3.431 -2.762 -1.345
C -0.863 1.162 0.366
H -3.701 -0.727 2.716
H -3.640 0.622 3.836
H -4.350 0.849 2.228
H -1.902 2.814 2.490
H -0.542 1.783 2.964
H -1.950 1.893 4.005
H -3.546 -0.894 0.633
H -2.997 -1.301 -1.697
H -1.075 -0.125 -2.780
H 2.367 0.810 -0.379
H 2.013 -0.533 -2.974
H 1.288 -1.201 -1.505
H 4.302 -0.820 -1.943
H 4.501 -1.795 0.350
H 2.685 -1.795 0.507
H 2.499 -3.290 -1.485
H 4.311 -3.300 -1.660
H -0.270 1.895 0.889

Rotational constants (GHz): 0.588, 0.253, 0.227